Conformers of CC(=O)N[C@@H]1CC[C@@H](C(F)F)C1, computed (isolated molecules, atoms numbered as in the SMILES, hydrogens last, machine-learned potential, ±0.4 kJ/mol)

conformer	shape	energy above the lowest (kJ/mol)
1	C1-C2-N4-C5 176°; C2-N4-C5-C6 -172°; C7-C8-C9-F10 54°	0.00
2	C1-C2-N4-C5 178°; C2-N4-C5-C6 -171°; C7-C8-C9-F10 -60°	1.81
3	C1-C2-N4-C5 -177°; C2-N4-C5-C6 64°; C7-C8-C9-F10 -60°	1.87
4	C1-C2-N4-C5 -180°; C2-N4-C5-C6 -168°; C7-C8-C9-F10 -179°	3.67
5	C1-C2-N4-C5 -177°; C2-N4-C5-C6 -73°; C7-C8-C9-F10 -63°	4.07